**Isomers (calculated, gas phase, 298.15 K, machine-learned potential, ±0.2 kcal/mol)**

C5H9NO

isomer,ΔH relative to the lowest isomer listed (kcal/mol)
CC/C=N/C(C)=O,0.0
CC/C=N\C(C)=O,1.8

C12H21F2N3OSi

isomer,ΔH relative to the lowest isomer listed (kcal/mol)
CC(C)c1cc(C(F)F)c(N)n1[Si](C)(C)C/C=N\O,0.0
CC(C)c1cc(C(F)F)c(N)n1[Si](C)(C)C/C=N/O,2.2

C9H11N

isomer,ΔH relative to the lowest isomer listed (kcal/mol)
C#CC/C=C/C=N/CC=C,0.0
C#CC/C=C\C=N\CC=C,2.5
C#CC/C=C/C=N\CC=C,3.2
C#CC/C=C\C=N/CC=C,6.1